## Calculated reaction thermochemistry (isolated molecules, 298.15 K, machine-learned potential, ±0.6 kcal/mol)

reaction	ΔH (kcal/mol)	ΔG (kcal/mol)
O=CN1CCCO1 + chlorine, ClCl -> O=CN1CC(Cl)CO1 + hydrogen chloride, Cl	-27.8	-27.1
O=CN1CCCO1 + chlorine, ClCl -> O=CN1CCC(Cl)O1 + hydrogen chloride, Cl	-33.2	-32.3